Conformers (calculated, gas phase, atoms numbered as in the SMILES, hydrogens last, machine-learned potential, ±0.004 eV)

**O[C@@H](c1ccccc1)C1CCCCCC1**

conformer,shape,energy above the lowest (eV)
1,H16-O1-C2-C3 49°; O1-C2-C3-C4 50°; O1-C2-C9-C10 59°,0.000
2,H16-O1-C2-C3 52°; O1-C2-C3-C4 36°; O1-C2-C9-C10 169°,0.026
3,H16-O1-C2-C3 58°; O1-C2-C3-C4 -160°; O1-C2-C9-C10 -59°,0.031
4,H16-O1-C2-C3 54°; O1-C2-C3-C4 -145°; O1-C2-C9-C10 174°,0.031
5,H16-O1-C2-C3 60°; O1-C2-C3-C4 21°; O1-C2-C9-C10 68°,0.034

**C#C[C@@H]1ON(CO)CC[C@@]2(C[C@@H](N)c3cnc[nH]3)CCCC[C@@H]12**

conformer,shape,energy above the lowest (eV)
1,O4-N5-C6-O7 -59°; N5-C6-O7-H28 63°; C9-C10-C11-C12 69°; C10-C11-C12-N13 95°; C11-C12-N13-H36 -175°; C9 on C10 equatorial; C11 on C10 axial; C3 on C23 axial,0.000
2,O4-N5-C6-O7 -60°; N5-C6-O7-H28 67°; C9-C10-C11-C12 -56°; C10-C11-C12-N13 168°; C11-C12-N13-H36 -67°; C9 on C10 equatorial; C11 on C10 axial; C3 on C23 axial,0.059
3,O4-N5-C6-O7 178°; N5-C6-O7-H28 -64°; C9-C10-C11-C12 48°; C10-C11-C12-N13 66°; C11-C12-N13-H36 -64°; C9 on C10 equatorial; C11 on C10 axial; C3 on C23 axial,0.068
4,O4-N5-C6-O7 -63°; N5-C6-O7-H28 63°; C9-C10-C11-C12 -75°; C10-C11-C12-N13 68°; C11-C12-N13-H36 177°; C9 on C10 equatorial; C11 on C10 axial; C3 on C23 axial,0.127
5,O4-N5-C6-O7 59°; N5-C6-O7-H28 -64°; C9-C10-C11-C12 49°; C10-C11-C12-N13 67°; C11-C12-N13-H36 66°,0.167

**C#C[C@@H]1ON(CO)CC[C@@]2(C[C@@H](N)c3cnc[nH]3)CCCC[C@H]12**

conformer,shape,energy above the lowest (eV)
1,O4-N5-C6-O7 175°; N5-C6-O7-H28 -60°; C9-C10-C11-C12 75°; C10-C11-C12-N13 170°; C11-C12-N13-H36 54°; C9 on C10 equatorial; C11 on C10 axial; C3 on C23 equatorial,0.000
2,O4-N5-C6-O7 60°; N5-C6-O7-H28 -64°; C9-C10-C11-C12 61°; C10-C11-C12-N13 159°; C11-C12-N13-H36 -178°,0.084
3,O4-N5-C6-O7 -61°; N5-C6-O7-H28 64°; C9-C10-C11-C12 60°; C10-C11-C12-N13 83°; C11-C12-N13-H36 68°; C9 on C10 equatorial; C11 on C10 axial; C3 on C23 equatorial,0.090
4,O4-N5-C6-O7 174°; N5-C6-O7-H28 -60°; C9-C10-C11-C12 50°; C10-C11-C12-N13 67°; C11-C12-N13-H36 -67°,0.110
5,O4-N5-C6-O7 -61°; N5-C6-O7-H28 63°; C9-C10-C11-C12 73°; C10-C11-C12-N13 176°; C11-C12-N13-H36 178°; C9 on C10 equatorial; C11 on C10 axial; C3 on C23 equatorial,0.122

**CCOc1c(CN)c(N)cc(OC(F)(F)F)c1S(=O)(=O)CC**

conformer,shape,energy above the lowest (eV)
1,C1-C2-O3-C4 -168°; C2-O3-C4-C5 -84°; C4-C5-C6-N7 122°; C5-C6-N7-H30 -63°; C5-C8-N9-H32 33°; hydrogen bond N9-H···N7 2.12 Å,0.000
2,C1-C2-O3-C4 -172°; C2-O3-C4-C5 -95°; C4-C5-C6-N7 -122°; C5-C6-N7-H30 -179°; C5-C8-N9-H32 -168°; hydrogen bond N9-H···N7 2.09 Å,0.064
3,C1-C2-O3-C4 -168°; C2-O3-C4-C5 -81°; C4-C5-C6-N7 121°; C5-C6-N7-H30 -180°; C5-C8-N9-H32 33°; hydrogen bond N9-H···N7 2.13 Å,0.088
4,C1-C2-O3-C4 -171°; C2-O3-C4-C5 -84°; C4-C5-C6-N7 122°; C5-C6-N7-H30 -62°; C5-C8-N9-H32 168°; hydrogen bond N9-H···N7 2.11 Å,0.091
5,C1-C2-O3-C4 32°; C2-O3-C4-C5 72°; C4-C5-C6-N7 -118°; C5-C6-N7-H30 64°; C5-C8-N9-H32 -34°; hydrogen bond N9-H···N7 2.17 Å,0.132

**O=C[C@@H]1CCC[C@@H]1S**

conformer,shape,energy above the lowest (eV)
1,O1-C2-C3-C4 140°; C6-C7-S8-H18 -177°,0.000
2,O1-C2-C3-C4 97°; C6-C7-S8-H18 -58°,0.003
3,O1-C2-C3-C4 -151°; C6-C7-S8-H18 175°,0.028
4,O1-C2-C3-C4 -132°; C6-C7-S8-H18 -50°,0.040
5,O1-C2-C3-C4 -114°; C6-C7-S8-H18 -54°,0.097

**CCO[C@@H]1SC[C@@H]([C@@H](Oc2nnc[nH]2)C(F)(F)F)C[C@H]1C(=O)OC**

conformer,shape,energy above the lowest (eV)
1,C1-C2-O3-C4 179°; C2-O3-C4-S5 -73°; C6-C7-C8-O9 72°; C7-C8-O9-C10 -99°; C8-O9-C10-N11 -3°,0.000
2,C1-C2-O3-C4 -179°; C2-O3-C4-S5 -80°; C6-C7-C8-O9 -70°; C7-C8-O9-C10 -84°; C8-O9-C10-N11 0°; O3 on C4 equatorial; C8 on C7 equatorial; C21 on C20 equatorial,0.004
3,C1-C2-O3-C4 -85°; C2-O3-C4-S5 -85°; C6-C7-C8-O9 -173°; C7-C8-O9-C10 -129°; C8-O9-C10-N11 12°; O3 on C4 equatorial; C8 on C7 equatorial; C21 on C20 equatorial,0.035
4,C1-C2-O3-C4 72°; C2-O3-C4-S5 -106°; C6-C7-C8-O9 -172°; C7-C8-O9-C10 -128°; C8-O9-C10-N11 13°; O3 on C4 equatorial; C8 on C7 equatorial; C21 on C20 equatorial,0.060